Bond dissociation enthalpies (calculated, gas phase, 298.15 K, from a machine-learned potential, ±2 kJ/mol)

OCCCc1ccco1:

bond	radicals formed	bond dissociation enthalpy (kJ/mol)
C-C	[CH2]CO + [CH2]c1ccco1	316
C-H	OCC[CH]c1ccco1 + [H] (hydrogen atom)	359
C-C	[CH2]O + [CH2]Cc1ccco1	369
C-O	[OH] (hydroxyl radical) + [CH2]CCc1ccco1	397
C-H	O[CH]CCc1ccco1 + [H] (hydrogen atom)	400
C-H	OC[CH]Cc1ccco1 + [H] (hydrogen atom)	419
O-H	[O]CCCc1ccco1 + [H] (hydrogen atom)	440
C-C	[CH2]CCO + [c]1ccco1	474
C-H	OCCCc1cc[c]o1 + [H] (hydrogen atom)	501
C-H	OCCCc1c[c]co1 + [H] (hydrogen atom)	501
C-H	OCCCc1[c]cco1 + [H] (hydrogen atom)	502

COCN(C)C(=O)CC(C)C:

bond	radicals formed	bond dissociation enthalpy (kJ/mol)
C-O	C[O] (methoxy radical) + [CH2]N(C)C(=O)CC(C)C	340
C-O	[CH3] (methyl radical) + CC(C)CC(=O)N(C)C[O]	353
C-C	[CH2]C(=O)N(C)COC + C[CH]C (isopropyl radical)	356
C-C	COCN(C)[C]=O + [CH2]C(C)C	358
C-C	C[CH]CC(=O)N(C)COC + [CH3] (methyl radical)	374
C-N	COC[N]C(=O)CC(C)C + [CH3] (methyl radical)	377
C-N	[CH2]OC + C[N]C(=O)CC(C)C	378
C-N	C[N]COC + CC(C)C[C]=O	383
C-H	[CH2]N(COC)C(=O)CC(C)C + [H] (hydrogen atom)	390
C-H	COCN(C)C(=O)[CH]C(C)C + [H] (hydrogen atom)	396
C-H	CO[CH]N(C)C(=O)CC(C)C + [H] (hydrogen atom)	398
C-H	[CH2]OCN(C)C(=O)CC(C)C + [H] (hydrogen atom)	405
C-H	COCN(C)C(=O)C[C](C)C + [H] (hydrogen atom)	405
C-H	[CH2]C(C)CC(=O)N(C)COC + [H] (hydrogen atom)	425